# Computed conformers of Clc1ccc(/C=C/C=C\C=C\C2CC2)cc1 (gas phase, atoms numbered as in the SMILES, hydrogens last, from a machine-learned potential, ±0.4 kJ/mol)

| conformer | shape | energy above the lowest (kJ/mol) |
| --- | --- | --- |
| 1 | C4-C5-C6-C7 -8°; C6-C7-C8-C9 179°; C8-C9-C10-C11 180°; C10-C11-C12-C13 90° | 0.0 |
| 2 | C4-C5-C6-C7 4°; C6-C7-C8-C9 175°; C8-C9-C10-C11 -41°; C10-C11-C12-C13 -21° | 11.9 |
| 3 | C4-C5-C6-C7 -174°; C6-C7-C8-C9 38°; C8-C9-C10-C11 -173°; C10-C11-C12-C13 -15° | 13.5 |
| 4 | C4-C5-C6-C7 -173°; C6-C7-C8-C9 -174°; C8-C9-C10-C11 42°; C10-C11-C12-C13 -19° | 13.6 |